Vibrations (calculated, gas phase, harmonic)

**CC(=O)N/C=C/C=C\c1ccc(C#N)cc1, C13H12N2O**

Harmonic vibrations (cm^-1): 23, 27, 34, 52, 81, 93, 121, 141, 193, 207, 232, 289, 311, 376, 405, 414, 434, 502, 510, 530, 548, 568, 608, 623, 653, 667, 718, 758, 776, 831, 856, 865, 879, 958, 966, 981, 995, 1005, 1011, 1039, 1058, 1113, 1129, 1197, 1209, 1217, 1228, 1246, 1258, 1304, 1314, 1321, 1341, 1406, 1430, 1443, 1477, 1496, 1528, 1548, 1597, 1653, 1660, 1701, 1772, 2278, 3056, 3133, 3151, 3164, 3166, 3172, 3187, 3196, 3209, 3211, 3215, 3641
Zero-point energy: 578.4 kJ/mol
Entropy at 298.15 K (vibrations below 60 cm^-1 counted as 60): 530.2 J/(mol K)
Rotational constants (GHz): 1.148, 0.175, 0.155

**CC(=O)N/C=C\C=C/c1ccc(C#N)cc1, C13H12N2O**

Harmonic vibrations (cm^-1): 19, 23, 39, 50, 74, 106, 123, 154, 171, 213, 229, 287, 372, 380, 407, 419, 440, 515, 543, 556, 564, 603, 621, 640, 654, 681, 719, 760, 798, 812, 846, 859, 876, 949, 981, 984, 993, 1001, 1005, 1011, 1039, 1057, 1130, 1150, 1195, 1212, 1226, 1252, 1262, 1294, 1321, 1347, 1401, 1414, 1436, 1462, 1475, 1494, 1525, 1544, 1597, 1653, 1658, 1696, 1777, 2279, 3051, 3125, 3137, 3159, 3168, 3184, 3184, 3200, 3210, 3214, 3226, 3632
Zero-point energy: 579.4 kJ/mol
Entropy at 298.15 K (vibrations below 60 cm^-1 counted as 60): 523.2 J/(mol K)
Rotational constants (GHz): 0.715, 0.395, 0.292